One bond to hydrogen stretched or pressed: calculated positions (Å) and forces (eV/Å, ±0.009); atoms in the order of the SMILES, hydrogens last

molecule                         bond     relaxed length (Å)  length (Å)  force on H, away from its neighbour (eV/Å)  energy above the relaxed shape (eV)
CC(=O)[C@H]1CC[C@@H](P(C)C)C1=O  C5–H17   1.090               0.958       6.349                                       0.363
Cc1ccc(/C=C\N(C)CS(C)(=O)=O)cc1  C10–H28  1.091               1.003       3.709                                       0.149

CC(=O)[C@H]1CC[C@@H](P(C)C)C1=O

{"atoms": ["C", "C", "O", "C", "C", "C", "C", "P", "C", "C", "C", "O", "H", "H", "H", "H", "H", "H", "H", "H", "H", "H", "H", "H", "H", "H", "H"],
 "positions": [[2.136, -1.589, -1.9], [1.687, -1.399, -0.481], [2.455, -1.152, 0.422], [0.191, -1.519, -0.228], [-0.219, -1.646, 1.234], [-1.611, -1.003, 1.303], [-1.538, 0.168, 0.322], [-0.971, 1.771, 1.121], [0.858, 1.752, 0.92], [-1.365, 2.922, -0.253], [-0.586, -0.291, -0.751], [-0.446, 0.201, -1.847], [1.927, -2.614, -2.21], [3.199, -1.388, -1.984], [1.56, -0.93, -2.55], [-0.185, -2.356, -0.824], [0.406, -1.16, 1.774], [-0.216, -2.677, 1.579], [-2.367, -1.715, 0.968], [-1.874, -0.687, 2.312], [-2.498, 0.426, -0.125], [1.321, 0.966, 1.513], [1.167, 1.644, -0.121], [1.224, 2.709, 1.29], [-0.953, 2.572, -1.199], [-2.445, 3.032, -0.346], [-0.944, 3.898, -0.014]],
 "forces": [[0.004, 0.012, -0.031], [-0.043, 0.002, 0.016], [-0.018, -0.003, 0.029], [-0.034, -0.055, -0.074], [-3.906, -3.074, -3.401], [-0.059, -0.068, -0.01], [0.014, 0.007, -0.014], [0.013, 0.017, -0.008], [-0.018, -0.015, -0.002], [0.01, 0.0, 0.007], [0.018, -0.019, -0.015], [-0.009, 0.011, 0.001], [-0.002, -0.002, 0.001], [0.004, 0.0, 0.002], [0.005, -0.011, 0.01], [-0.007, 0.004, -0.025], [4.123, 3.237, 3.583], [-0.069, -0.05, -0.066], [-0.014, 0.013, 0.001], [0.014, 0.0, -0.011], [-0.011, 0.007, -0.002], [0.005, -0.01, 0.007], [-0.003, 0.001, 0.001], [-0.003, -0.004, 0.002], [-0.002, -0.002, -0.002], [-0.01, -0.003, -0.002], [-0.001, 0.002, 0.003]]}

Cc1ccc(/C=C\N(C)CS(C)(=O)=O)cc1

{"atoms": ["C", "C", "C", "C", "C", "C", "C", "N", "C", "C", "S", "C", "O", "O", "C", "C", "H", "H", "H", "H", "H", "H", "H", "H", "H", "H", "H", "H", "H", "H", "H", "H", "H"],
 "positions": [[3.161, -2.753, -2.37], [2.194, -1.657, -2.022], [1.838, -1.399, -0.701], [0.946, -0.381, -0.379], [0.374, 0.411, -1.378], [-0.527, 1.53, -1.069], [-1.484, 1.607, -0.123], [-2.028, 0.594, 0.649], [-2.024, -0.798, 0.245], [-2.481, 0.912, 1.955], [-1.203, 0.778, 3.229], [-0.087, 2.098, 2.855], [-1.827, 1.051, 4.492], [-0.504, -0.458, 3.017], [0.751, 0.164, -2.704], [1.636, -0.854, -3.019], [2.752, -3.404, -3.142], [3.391, -3.363, -1.499], [4.097, -2.343, -2.751], [2.266, -1.997, 0.093], [0.704, -0.203, 0.661], [-0.395, 2.425, -1.663], [-1.947, 2.572, 0.06], [-1.199, -1.37, 0.668], [-2.963, -1.249, 0.568], [-1.965, -0.842, -0.839], [-2.864, 1.933, 2.013], [-3.189, 0.274, 2.269], [0.712, 2.016, 3.589], [0.302, 1.972, 1.848], [-0.605, 3.047, 2.966], [0.332, 0.775, -3.494], [1.9, -1.031, -4.054]],
 "forces": [[-0.005, 0.006, -0.002], [-0.011, -0.007, 0.028], [-0.004, 0.015, -0.023], [0.02, -0.029, -0.02], [-0.004, 0.006, -0.006], [-0.021, -0.002, 0.028], [0.046, -0.039, -0.017], [0.057, 0.06, -0.066], [-0.025, -0.016, 0.012], [2.443, 2.283, -1.072], [0.032, 0.123, 0.007], [0.017, 0.012, 0.021], [-0.003, -0.011, -0.012], [0.024, -0.054, -0.008], [-0.024, 0.039, -0.005], [0.02, -0.027, 0.008], [0.002, 0.0, 0.003], [0.006, -0.001, -0.002], [0.001, 0.001, 0.002], [-0.002, -0.004, 0.002], [-0.006, 0.005, 0.016], [0.004, 0.008, -0.012], [-0.009, 0.011, 0.001], [0.001, 0.008, -0.006], [0.011, -0.002, -0.004], [-0.003, -0.002, 0.001], [0.049, 0.011, -0.011], [-2.614, -2.369, 1.144], [0.001, -0.003, -0.008], [-0.004, -0.001, 0.0], [-0.002, -0.016, -0.002], [0.005, -0.009, 0.01], [0.001, 0.003, -0.012]]}